Geometry, calculated (isolated molecules, Å, at the energy minimum)

**C=C[C@H]1[C@@H](CNC(C)=O)CN[C@H]1CCO, C11H20N2O2**

Rotational constants (GHz): 0.869, 0.360, 0.310

35
C=C[C@H]1[C@@H](CNC(C)=O)CN[C@H]1CCO C11H20N2O2
C -0.870 0.122 2.318
C -1.219 0.029 1.032
C -0.298 0.324 -0.111
C -0.050 -0.912 -1.003
C 0.138 -2.226 -0.262
N 1.253 -2.191 0.662
C 2.529 -2.355 0.228
C 3.606 -2.166 1.268
O 2.791 -2.643 -0.928
C -1.252 -0.932 -1.962
N -1.878 0.391 -1.818
C -0.929 1.277 -1.140
C -1.639 2.512 -0.612
C -0.717 3.572 -0.037
O 0.008 3.132 1.102
H 0.124 0.448 2.605
H -1.564 -0.116 3.111
H -2.225 -0.287 0.776
H 0.635 0.730 0.274
H 0.861 -0.721 -1.572
H -0.760 -2.475 0.302
H 0.327 -3.026 -0.976
H 1.094 -1.835 1.587
H 4.242 -3.047 1.273
H 4.219 -1.315 0.979
H 3.210 -2.000 2.268
H -0.926 -1.139 -2.983
H -1.966 -1.711 -1.681
H -2.177 0.770 -2.704
H -0.115 1.606 -1.806
H -2.197 2.965 -1.437
H -2.382 2.215 0.132
H -1.298 4.466 0.206
H 0.035 3.858 -0.772
H -0.608 2.677 1.682

**C=C[C@H]1[C@@H](CNC(C)=O)CN[C@@H]1CCO, C11H20N2O2**

Rotational constants (GHz): 0.881, 0.391, 0.351

35
C=C[C@H]1[C@@H](CNC(C)=O)CN[C@@H]1CCO C11H20N2O2
C 0.325 -1.307 2.989
C 0.531 -0.536 1.920
C -0.538 -0.185 0.937
C -0.776 1.319 0.698
C 0.486 2.178 0.683
N 1.434 1.760 -0.330
C 2.741 1.541 -0.053
C 3.561 1.020 -1.210
O 3.240 1.754 1.043
C -1.486 1.289 -0.654
N -0.724 0.291 -1.418
C -0.274 -0.757 -0.476
C -0.907 -2.130 -0.698
C -2.421 -2.175 -0.750
O -2.850 -1.623 -1.996
H 1.128 -1.550 3.670
H -0.656 -1.709 3.209
H 1.526 -0.146 1.731
H -1.481 -0.599 1.305
H -1.430 1.726 1.470
H 0.194 3.218 0.512
H 1.000 2.137 1.642
H 1.044 1.406 -1.193
H 4.194 0.214 -0.850
H 4.207 1.821 -1.563
H 2.948 0.670 -2.038
H -2.534 0.996 -0.520
H -1.468 2.256 -1.159
H -1.304 -0.113 -2.140
H 0.806 -0.889 -0.594
H -0.533 -2.559 -1.631
H -0.566 -2.784 0.109
H -2.863 -1.617 0.081
H -2.753 -3.212 -0.670
H -3.802 -1.707 -2.056